## Geometry, calculated (gas phase, Å, at the energy minimum)

23
C5H13O4P
H -2.849 -1.338 1.830
H -1.533 0.608 -1.469
O 1.017 1.136 1.197
H -2.969 -2.076 0.222
C 1.846 2.306 1.122
P 0.731 0.335 -0.128
C -3.002 -1.135 0.771
C 2.362 -1.034 -1.612
H 2.243 -0.274 -2.380
C -0.542 -0.811 0.383
C -1.941 -0.196 0.243
H -0.484 -1.693 -0.258
H 1.788 2.785 2.092
H 3.387 -1.384 -1.578
H 1.478 2.975 0.347
H 1.697 -1.871 -1.819
H -3.987 -0.693 0.635
O 2.078 -0.479 -0.320
H -1.971 0.739 0.816
H -0.342 -1.118 1.410
H 2.874 2.020 0.911
O -2.244 0.057 -1.114
O 0.363 1.141 -1.301
SMILES: COP(=O)(C[C@H](C)O)OC